Geometry and vibrations, computed (isolated molecules, Å, at the energy minimum)

**CS(=O)(=O)[C@H](O)CC1CC1, C6H12O3S**

22
C6H12O3S
C -0.60 2.83 0.73
S -1.71 1.47 0.56
O -2.56 1.45 1.72
O -2.28 1.49 -0.76
C -0.68 0.00 0.70
O -0.18 -0.08 2.01
C 0.47 -0.03 -0.28
C 1.13 -1.38 -0.31
C 1.83 -1.82 -1.56
C 0.52 -2.45 -1.17
H -0.01 2.68 1.63
H 0.02 2.91 -0.15
H -1.23 3.71 0.84
H -1.39 -0.80 0.48
H -0.93 -0.02 2.61
H 0.09 0.22 -1.27
H 1.20 0.74 0.00
H 1.57 -1.70 0.63
H 1.82 -1.14 -2.40
H 2.73 -2.41 -1.46
H -0.35 -2.19 -1.74
H 0.54 -3.47 -0.80

Vibrational wavenumbers, cm⁻¹: 53, 60, 98, 122, 185, 210, 218, 287, 311, 333, 383, 431, 448, 470, 525, 536, 709, 781, 808, 835, 870, 889, 946, 971, 974, 994, 1044, 1052, 1081, 1120, 1145, 1153, 1184, 1205, 1227, 1245, 1282, 1335, 1344, 1354, 1366, 1416, 1441, 1459, 1468, 1474, 1484, 1521, 3013, 3041, 3064, 3095, 3141, 3147, 3170, 3181, 3181, 3229, 3242, 3780
Zero-point energy: 114.6 kcal/mol
Entropy at 298.15 K (vibrations below 60 cm^-1 counted as 60): 436.5 J/(mol K)
Rotational constants (GHz): 2.319, 0.636, 0.603

**C=C(C)C/C=N/C, C6H11N**

18
C6H11N
C -2.31 1.17 -0.45
C -1.40 0.20 -0.56
C -0.83 -0.24 -1.87
C -0.86 -0.51 0.66
C 0.54 -0.07 0.95
N 1.53 -0.85 0.82
C 2.85 -0.30 1.10
H -2.72 1.46 0.51
H -2.68 1.69 -1.33
H 0.26 -0.19 -1.86
H -1.21 0.36 -2.69
H -1.09 -1.29 -2.06
H -0.86 -1.59 0.51
H -1.49 -0.28 1.53
H 0.67 0.98 1.24
H 3.31 -0.88 1.90
H 2.82 0.75 1.39
H 3.47 -0.41 0.21

Vibrational wavenumbers, cm⁻¹: 46, 65, 145, 181, 207, 292, 321, 386, 413, 506, 581, 732, 819, 890, 915, 958, 994, 1018, 1066, 1071, 1097, 1141, 1162, 1225, 1298, 1329, 1388, 1417, 1443, 1451, 1475, 1488, 1490, 1501, 1508, 1703, 1730, 2993, 2996, 3032, 3045, 3093, 3093, 3105, 3116, 3131, 3143, 3231
Zero-point energy: 99.3 kcal/mol
Entropy at 298.15 K (vibrations below 60 cm^-1 counted as 60): 380.3 J/(mol K)
Rotational constants (GHz): 5.676, 1.312, 1.198